## Bond dissociation enthalpies (calculated, isolated molecules, 298.15 K, some bonds left out, ±0.6 kcal/mol)

### C(#Cc1cccc2cnnnc12)c1cccc2ncccc12

bond: radicals formed; bond dissociation enthalpy (kcal/mol)
C-C: [C]#Cc1cccc2ncccc12 + [c]1cccc2cnnnc12; 140.5
C-C: [C]#Cc1cccc2cnnnc12 + [c]1cccc2ncccc12; 143.6
C-H: C(#Cc1[c]ccc2cnnnc12)c1cccc2ncccc12 + [H] (hydrogen atom); 114.3
C-H: C(#Cc1c[c]cc2cnnnc12)c1cccc2ncccc12 + [H] (hydrogen atom); 113.2
C-H: C(#Cc1cc[c]c2cnnnc12)c1cccc2ncccc12 + [H] (hydrogen atom); 114.1
C-H: C(#Cc1cccc2cnnnc12)c1[c]ccc2ncccc12 + [H] (hydrogen atom); 113.9
C-H: C(#Cc1cccc2cnnnc12)c1c[c]cc2ncccc12 + [H] (hydrogen atom); 112.9
C-H: C(#Cc1cccc2cnnnc12)c1cc[c]c2ncccc12 + [H] (hydrogen atom); 115.0
C-H: C(#Cc1cccc2cnnnc12)c1cccc2n[c]ccc12 + [H] (hydrogen atom); 106.3
C-H: C(#Cc1cccc2cnnnc12)c1cccc2nc[c]cc12 + [H] (hydrogen atom); 113.6
C-H: C(#Cc1cccc2cnnnc12)c1cccc2ncc[c]c12 + [H] (hydrogen atom); 114.8

### COC(C)(C)CS

C-O: [CH3] (methyl radical) + CC(C)([O])CS; 82.5
C-O: C[O] (methoxy radical) + C[C](C)CS; 83.5
C-C: CO[C](C)CS + [CH3] (methyl radical); 83.6
C-C: CO[C](C)C + [CH2]S; 79.3
C-S: [CH2]C(C)(C)OC + [SH] (sulfanyl radical); 75.5
C-H: [CH2]OC(C)(C)CS + [H] (hydrogen atom); 95.5
C-H: [CH2]C(C)(CS)OC + [H] (hydrogen atom); 102.4
C-H: COC(C)(C)[CH]S + [H] (hydrogen atom); 92.1
S-H: COC(C)(C)C[S] + [H] (hydrogen atom); 86.9

### CC(=O)n1c(F)nnc1N(B(O)O)[Si](C)(C)C

C-C: [CH3] (methyl radical) + C[Si](C)(C)N(B(O)O)c1nnc(F)n1[C]=O; 87.9
C-N: C[C]=O (acetyl radical) + C[Si](C)(C)N(B(O)O)C1=NN=C(F)[N]1; 62.6
C-F: CC(=O)n1[c]nnc1N(B(O)O)[Si](C)(C)C + [F] (fluorine atom); 125.5
C-N: CC(=O)n1[c]nnc1F + C[Si](C)(C)[N]B(O)O; 118.8
B-N: CC(=O)n1c(F)nnc1[N][Si](C)(C)C + O[B]O; 110.5
B-O: CC(=O)n1c(F)nnc1N([B]O)[Si](C)(C)C + [OH] (hydroxyl radical); 150.2
N-Si: CC(=O)n1c(F)nnc1[N]B(O)O + C[Si](C)C; 98.7
C-Si: CC(=O)n1c(F)nnc1N(B(O)O)[Si](C)C + [CH3] (methyl radical); 93.7
C-H: [CH2]C(=O)n1c(F)nnc1N(B(O)O)[Si](C)(C)C + [H] (hydrogen atom); 95.9
O-H: CC(=O)n1c(F)nnc1N(B([O])O)[Si](C)(C)C + [H] (hydrogen atom); 118.7
C-H: [CH2][Si](C)(C)N(B(O)O)c1nnc(F)n1C(C)=O + [H] (hydrogen atom); 100.7

### COC(=O)C1CCCC1C(C)C

C-O: [CH3] (methyl radical) + CC(C)C1CCCC1C([O])=O; 87.0
C-O: C[O] (methoxy radical) + CC(C)C1CCCC1[C]=O; 100.3
C-C: CO[C]=O + CC(C)C1[CH]CCC1; 91.3
C-C: COC(=O)C1[CH]CCC1 + C[CH]C (isopropyl radical); 85.1
C-C: C[CH]C1CCCC1C(=O)OC + [CH3] (methyl radical); 88.1
C-H: [CH2]OC(=O)C1CCCC1C(C)C + [H] (hydrogen atom); 99.3
C-H: COC(=O)[C]1CCCC1C(C)C + [H] (hydrogen atom); 90.0
C-H: COC(=O)C1[CH]CCC1C(C)C + [H] (hydrogen atom); 97.0
C-H: COC(=O)C1C[CH]CC1C(C)C + [H] (hydrogen atom); 97.7
C-H: COC(=O)C1CC[CH]C1C(C)C + [H] (hydrogen atom); 96.9
C-H: COC(=O)C1CCC[C]1C(C)C + [H] (hydrogen atom); 96.4
C-H: COC(=O)C1CCCC1[C](C)C + [H] (hydrogen atom); 96.9
C-H: [CH2]C(C)C1CCCC1C(=O)OC + [H] (hydrogen atom); 102.0

### CC(=O)Nc1ccc2cc(F)oc2c1

C-C: [CH3] (methyl radical) + O=[C]Nc1ccc2cc(F)oc2c1; 88.1
C-N: C[C]=O (acetyl radical) + [NH]c1ccc2cc(F)oc2c1; 81.3
C-N: CC([NH])=O + Fc1cc2cc[c]cc2o1; 109.8
C-F: CC(=O)Nc1ccc2c[c]oc2c1 + [F] (fluorine atom); 131.3
C-H: [CH2]C(=O)Nc1ccc2cc(F)oc2c1 + [H] (hydrogen atom); 97.8
N-H: CC(=O)[N]c1ccc2cc(F)oc2c1 + [H] (hydrogen atom); 94.1
C-H: CC(=O)Nc1[c]cc2cc(F)oc2c1 + [H] (hydrogen atom); 113.5
C-H: CC(=O)Nc1c[c]c2cc(F)oc2c1 + [H] (hydrogen atom); 113.8
C-H: CC(=O)Nc1ccc2[c]c(F)oc2c1 + [H] (hydrogen atom); 122.0
C-H: CC(=O)Nc1[c]c2oc(F)cc2cc1 + [H] (hydrogen atom); 115.7

### C#CC(N)C(=O)NCC#N

C-C: [C]#C + N#CCNC(=O)[CH]N; 108.4
C-N: C#C[CH]C(=O)NCC#N + [NH2] (amino radical); 71.0
C-C: C#C[CH]N + N#CCN[C]=O; 70.8
C-N: C#CC(N)[C]=O + N#CC[NH]; 98.9
C-N: C#CC(N)C([NH])=O + [CH2]C#N; 86.9
C-C: C#CC(N)C(=O)N[CH2] + [C]#N; 110.0
C-H: [C]#CC(N)C(=O)NCC#N + [H] (hydrogen atom); 133.6
C-H: C#C[C](N)C(=O)NCC#N + [H] (hydrogen atom); 71.5
N-H: C#CC([NH])C(=O)NCC#N + [H] (hydrogen atom); 101.9
N-H: C#CC(N)C(=O)[N]CC#N + [H] (hydrogen atom); 110.2
C-H: C#CC(N)C(=O)N[CH]C#N + [H] (hydrogen atom); 84.6

### CC(C)(C)C1CCCC(c2ccccc2)N1

C-C: [CH3] (methyl radical) + C[C](C)C1CCCC(c2ccccc2)N1; 85.7
C-C: C[C](C)C (tert-butyl radical) + [CH]1CCCC(c2ccccc2)N1; 78.7
C-C: CC(C)(C)C1CCC[CH]N1 + [c]1ccccc1 (phenyl radical); 96.7
C-H: [CH2]C(C)(C)C1CCCC(c2ccccc2)N1 + [H] (hydrogen atom); 101.7
C-H: CC(C)(C)[C]1CCCC(c2ccccc2)N1 + [H] (hydrogen atom); 91.4
C-H: CC(C)(C)C1[CH]CCC(c2ccccc2)N1 + [H] (hydrogen atom); 99.7
C-H: CC(C)(C)C1C[CH]CC(c2ccccc2)N1 + [H] (hydrogen atom); 99.0
C-H: CC(C)(C)C1CC[CH]C(c2ccccc2)N1 + [H] (hydrogen atom); 100.9
C-H: CC(C)(C)C1CCC[C](c2ccccc2)N1 + [H] (hydrogen atom); 82.2
C-H: CC(C)(C)C1CCCC(c2[c]cccc2)N1 + [H] (hydrogen atom); 113.1
C-H: CC(C)(C)C1CCCC(c2c[c]ccc2)N1 + [H] (hydrogen atom); 112.2
C-H: CC(C)(C)C1CCCC(c2cc[c]cc2)N1 + [H] (hydrogen atom); 112.7
N-H: CC(C)(C)C1CCCC(c2ccccc2)[N]1 + [H] (hydrogen atom); 94.2

### C#CCCOC(=S)CNC(C)=O

C-C: [C]#C + [CH2]COC(=S)CNC(C)=O; 125.2
C-C: C#C[CH2] + [CH2]OC(=S)CNC(C)=O; 78.1
C-O: C#CC[CH2] + CC(=O)NCC([O])=S; 65.4
C-O: C#CCC[O] + CC(=O)NC[C]=S; 95.8
C-C: C#CCCO[C]=S + [CH2]NC(C)=O; 83.4
C-N: C#CCCOC([CH2])=S + CC([NH])=O; 85.0
C-N: C#CCCOC(=S)C[NH] + C[C]=O (acetyl radical); 96.1
C-C: C#CCCOC(=S)CN[C]=O + [CH3] (methyl radical); 88.8
C-H: [C]#CCCOC(=S)CNC(C)=O + [H] (hydrogen atom); 133.6
C-H: C#C[CH]COC(=S)CNC(C)=O + [H] (hydrogen atom); 89.9
C-H: C#CC[CH]OC(=S)CNC(C)=O + [H] (hydrogen atom); 99.3
C-H: C#CCCOC(=S)[CH]NC(C)=O + [H] (hydrogen atom); 78.1
N-H: C#CCCOC(=S)C[N]C(C)=O + [H] (hydrogen atom); 108.7
C-H: C#CCCOC(=S)CNC([CH2])=O + [H] (hydrogen atom); 98.6